**Calculated acidities (gas phase, 298.15 K, ±2 kJ/mol)**

CSCNS(=O)(=O)CC(C)C:

ion formed: atom, deprotonation enthalpy (kJ/mol)
CSC[N-]S(=O)(=O)CC(C)C: N, 1423
CSCNS(=O)(=O)[CH-]C(C)C: C, 1518

CSCNS(=O)(=O)CC(F)(F)F:

CSC[N-]S(=O)(=O)CC(F)(F)F: N, 1389
CSCNS(=O)(=O)[CH-]C(F)(F)F: C, 1438

CSCNS(=O)(=O)CCN:

CSC[N-]S(=O)(=O)CCN: N, 1416
CSCNS(=O)(=O)[CH-]CN: C, 1512